## Electron affinities of radicals, computed (gas phase, 298.15 K, ±0.4 kcal/mol)

{"radical": "[O]CC1CCN1", "anion": "[O-]CC1CCN1", "electron_affinity_kcal_per_mol": 49.2}
{"radical": "OCC1CC[N]1", "anion": "OCC1CC[N-]1", "electron_affinity_kcal_per_mol": 27.3}
{"radical": "[O]CCC1CCN1", "anion": "[O-]CCC1CCN1", "electron_affinity_kcal_per_mol": 49.4}
{"radical": "OCCC1CC[N]1", "anion": "OCCC1CC[N-]1", "electron_affinity_kcal_per_mol": 29.7}
{"radical": "[S]C1CCN1", "anion": "[S-]C1CCN1", "electron_affinity_kcal_per_mol": 52.4}
{"radical": "[SiH3]C1CC[N]1", "anion": "[SiH3]C1CC[N-]1", "electron_affinity_kcal_per_mol": 18.1}
{"radical": "c1csc(C2CC[N]2)c1", "anion": "c1csc(C2CC[N-]2)c1", "electron_affinity_kcal_per_mol": 25.3}